Tautomers (computed, gas phase, 298.15 K, from a machine-learned potential, ±1.7 kJ/mol)

| tautomer A | tautomer B | ΔH (A to B) (kJ/mol) | ΔG (A to B) (kJ/mol) |
| --- | --- | --- | --- |
| COCC#CCC(N)=O | COCC#CCC(=N)O | 50 | 52 |
| COCC#CCC(N)=O | COCC#CC=C(N)O | 64 | 66 |